Computed vibrations (gas phase, harmonic)

**NC(=O)[C@@]12CCC[C@@H]1C2, C7H11NO**

Harmonic vibrations (cm^-1): 38, 156, 209, 254, 262, 315, 399, 434, 473, 522, 604, 618, 698, 745, 818, 826, 887, 903, 925, 960, 988, 1006, 1048, 1056, 1076, 1091, 1121, 1185, 1199, 1230, 1264, 1290, 1333, 1339, 1347, 1386, 1440, 1498, 1499, 1503, 1527, 1630, 1749, 3047, 3062, 3066, 3092, 3106, 3120, 3140, 3181, 3224, 3608, 3741
Zero-point energy: 456.0 kJ/mol
Entropy at 298.15 K (vibrations below 60 cm^-1 counted as 60): 373.2 J/(mol K)
Rotational constants (GHz): 3.134, 1.342, 1.100

**N[C@@](O)(CC1CCC1)Oc1ccccc1, C12H17NO2**

Harmonic vibrations (cm^-1): 36, 37, 53, 106, 139, 153, 175, 192, 259, 274, 304, 339, 359, 366, 419, 430, 448, 520, 553, 597, 624, 640, 650, 707, 759, 776, 798, 800, 849, 865, 872, 910, 918, 924, 942, 963, 986, 988, 997, 1001, 1020, 1040, 1048, 1057, 1099, 1128, 1158, 1170, 1189, 1196, 1223, 1234, 1259, 1260, 1266, 1270, 1280, 1297, 1313, 1323, 1356, 1379, 1385, 1425, 1477, 1484, 1490, 1492, 1519, 1530, 1635, 1648, 1662, 3042, 3048, 3052, 3067, 3070, 3100, 3105, 3116, 3133, 3182, 3189, 3200, 3209, 3235, 3508, 3603, 3835
Zero-point energy: 722.1 kJ/mol
Entropy at 298.15 K (vibrations below 60 cm^-1 counted as 60): 493.9 J/(mol K)
Rotational constants (GHz): 0.848, 0.432, 0.343

**CCc1cc(C[C@@H](O)C=O)ccc1/C=C\c1nncnc1Br, C16H16BrN3O2**

Harmonic vibrations (cm^-1): 13, 19, 28, 33, 48, 62, 78, 85, 98, 120, 140, 169, 200, 210, 256, 268, 290, 296, 308, 323, 352, 372, 381, 424, 437, 458, 462, 502, 528, 562, 575, 600, 660, 673, 697, 718, 737, 761, 775, 796, 801, 824, 838, 849, 893, 901, 916, 921, 962, 970, 989, 992, 1020, 1039, 1051, 1076, 1093, 1111, 1132, 1141, 1152, 1178, 1205, 1217, 1230, 1238, 1266, 1275, 1281, 1313, 1322, 1338, 1342, 1355, 1374, 1399, 1409, 1415, 1445, 1446, 1458, 1482, 1496, 1503, 1514, 1515, 1536, 1568, 1612, 1660, 1682, 1775, 2968, 2988, 3039, 3043, 3048, 3084, 3102, 3118, 3124, 3151, 3162, 3178, 3180, 3184, 3216, 3721
Zero-point energy: 773.6 kJ/mol
Entropy at 298.15 K (vibrations below 60 cm^-1 counted as 60): 639.1 J/(mol K)
Rotational constants (GHz): 0.408, 0.107, 0.101